Tautomeric equilibria (calculated, gas phase, 298.15 K, ±0.5 kcal/mol)

tautomer A,tautomer B,ΔH (A to B) (kcal/mol),ΔG (A to B) (kcal/mol)
C#CN1CCOC(=C(O)OC)C1,C#CN1CCOC(C(=O)OC)C1,-24.6,-24.0